Electron affinities of radicals (computed, isolated molecules, 298.15 K, machine-learned potential, ±0.5 kcal/mol):

| radical | anion | electron affinity (kcal/mol) |
| --- | --- | --- |
| N#Cc1ccc(CPc2ccc([NH])cc2)cc1 | N#Cc1ccc(CPc2ccc([NH-])cc2)cc1 | 52.6 |
| [CH2]S(=O)C1C=CCC1 | [CH2-]S(=O)C1C=CCC1 | 40.5 |
| CS(=O)[C]1C=CCC1 | CS(=O)[C-]1C=CCC1 | 30.6 |
| C=C(C=CBr)C([O])=O | C=C(C=CBr)C(=O)[O-] | 89.0 |
| Cc1nc(C([O])=O)cs1 | Cc1nc(C(=O)[O-])cs1 | 82.5 |
| CCC[C](C(C)=O)C(=O)NCOC | CCC[C-](C(C)=O)C(=O)NCOC | 63.7 |
| [CH2]C(=O)C(CCC)C(=O)NCOC | [CH2-]C(=O)C(CCC)C(=O)NCOC | 61.1 |
| CCCC(C(C)=O)C(=O)[N]COC | CCCC(C(C)=O)C(=O)[N-]COC | 76.4 |
| CN=C[CH]C#N | CN=C[CH-]C#N | 53.4 |
| CC(CCO)OC(=O)[CH]CO | CC(CCO)OC(=O)[CH-]CO | 58.4 |
| CC(CCO)OC(=O)CC[O] | CC(CCO)OC(=O)CC[O-] | 67.9 |
| [NH]CCNCC=O | [NH-]CCNCC=O | 29.4 |
| NCC[N]CC=O | NCC[N-]CC=O | 36.1 |
| NCCN[CH]C=O | NCCN[CH-]C=O | 32.5 |